## Geometry (calculated, isolated molecules, Å, at the energy minimum)

20
C4H10NO4P
O 0.035 -0.227 -1.394
O -1.432 -1.535 0.068
C 0.818 -0.779 1.152
P -0.523 -0.255 0.085
H 2.123 2.229 1.807
H -2.501 -1.421 -1.708
O 3.075 0.021 1.161
H 0.468 1.715 1.631
H 1.281 -1.680 0.759
N 1.447 1.491 1.735
C 1.900 0.279 1.333
C -2.683 -1.483 -0.637
O -1.151 1.002 0.508
H -3.263 -0.626 -0.304
C 0.689 0.957 -1.880
H -3.202 -2.404 -0.401
H 0.684 0.888 -2.962
H 1.715 0.987 -1.519
H 0.373 -1.001 2.123
H 0.147 1.842 -1.557
SMILES: COP(=O)(CC(N)=O)OC